Computed conformers (gas phase, atoms numbered as in the SMILES, hydrogens last, ±0.004 eV)

O=C(N[C@]12CCC[C@H]1S[C@H]1COCC[C@H]1C2)[C@@H]1CCCS1:

conformer: shape | relative energy (eV)
1: O1-C2-N3-C4 7°; C2-N3-C4-C5 -62°; O1-C2-C17-C18 -75°; N3 on C4 axial; C5 on C4 equatorial; C7 on C8 axial; C11 on C10 axial; C14 on C15 equatorial; S9 on C10 equatorial; C16 on C15 axial | 0.000
2: O1-C2-N3-C4 11°; C2-N3-C4-C5 -63°; O1-C2-C17-C18 21°; N3 on C4 axial; C5 on C4 equatorial; C7 on C8 axial; C11 on C10 axial; C14 on C15 equatorial; S9 on C10 equatorial; C16 on C15 axial | 0.027
3: O1-C2-N3-C4 -3°; C2-N3-C4-C5 62°; O1-C2-C17-C18 -77°; N3 on C4 axial; C5 on C4 equatorial; C7 on C8 axial; C11 on C10 axial; C14 on C15 equatorial; S9 on C10 equatorial; C16 on C15 axial | 0.067
4: O1-C2-N3-C4 13°; C2-N3-C4-C5 -68°; O1-C2-C17-C18 -36° | 0.158
5: O1-C2-N3-C4 3°; C2-N3-C4-C5 -63°; O1-C2-C17-C18 -57° | 0.237

O=C(N[C@]12CCC[C@H]1S[C@@H]1COCC[C@H]1C2)[C@H]1CCCS1:

1: O1-C2-N3-C4 7°; C2-N3-C4-C5 -59°; O1-C2-C17-C18 69°; N3 on C4 axial; C5 on C4 equatorial; C7 on C8 axial; C11 on C10 equatorial; C14 on C15 equatorial; S9 on C10 equatorial; C16 on C15 equatorial | 0.000
2: O1-C2-N3-C4 5°; C2-N3-C4-C5 -58°; O1-C2-C17-C18 85°; N3 on C4 axial; C5 on C4 equatorial; C7 on C8 axial; C11 on C10 equatorial; C14 on C15 equatorial; S9 on C10 equatorial; C16 on C15 equatorial | 0.027
3: O1-C2-N3-C4 0°; C2-N3-C4-C5 -56°; O1-C2-C17-C18 -19°; N3 on C4 axial; C5 on C4 equatorial; C7 on C8 axial; C11 on C10 equatorial; C14 on C15 equatorial; S9 on C10 equatorial; C16 on C15 equatorial | 0.072
4: O1-C2-N3-C4 2°; C2-N3-C4-C5 -57°; O1-C2-C17-C18 -24°; N3 on C4 axial; C5 on C4 equatorial; C7 on C8 axial; C11 on C10 equatorial; C14 on C15 equatorial; S9 on C10 equatorial; C16 on C15 equatorial | 0.098

O=C(N[C@]12CCC[C@H]1S[C@@H]1COCC[C@H]1C2)[C@@H]1CCCS1:

1: O1-C2-N3-C4 4°; C2-N3-C4-C5 177°; O1-C2-C17-C18 -76° | 0.000
2: O1-C2-N3-C4 -2°; C2-N3-C4-C5 -62°; O1-C2-C17-C18 -77° | 0.053
3: O1-C2-N3-C4 7°; C2-N3-C4-C5 174°; O1-C2-C17-C18 18° | 0.068
4: O1-C2-N3-C4 13°; C2-N3-C4-C5 -70°; O1-C2-C17-C18 18° | 0.118

O=C(N[C@]12CCCC[C@]1(Br)C2)c1ncc(C#CC2NCCN2)[nH]1:

1: O1-C2-N3-C4 -9°; C2-N3-C4-C5 -111°; O1-C2-C12-N13 178° | 0.000
2: O1-C2-N3-C4 -8°; C2-N3-C4-C5 -111°; O1-C2-C12-N13 180° | 0.005
3: O1-C2-N3-C4 -9°; C2-N3-C4-C5 -111°; O1-C2-C12-N13 180° | 0.077
4: O1-C2-N3-C4 -10°; C2-N3-C4-C5 -113°; O1-C2-C12-N13 178° | 0.107

O=C(N[C@]12CCCC[C@@H]1[C@H]1CCCC[C@H]1NCCC2)n1cnnn1:

1: O1-C2-N3-C4 0°; C2-N3-C4-C5 -58°; O1-C2-N20-C21 0°; N3 on C4 axial; C19 on C4 equatorial; C10 on C9 equatorial; C9 on C10 equatorial; N16 on C15 axial | 0.000
2: O1-C2-N3-C4 1°; C2-N3-C4-C5 -160°; O1-C2-N20-C21 2°; N3 on C4 axial; C19 on C4 equatorial; C10 on C9 equatorial; C9 on C10 equatorial; N16 on C15 axial; hydrogen bond N3-H···N24 2.16 Å | 0.015
3: O1-C2-N3-C4 -3°; C2-N3-C4-C5 68°; O1-C2-N20-C21 -2°; N3 on C4 axial; C19 on C4 equatorial; C10 on C9 equatorial; C9 on C10 equatorial; N16 on C15 axial; hydrogen bond N3-H···N24 2.14 Å | 0.206

O=C(N[C@]12CCCC[C@@H]1[C@H]1CCCC[C@@H]1NCCC2)n1cnnn1:

1: O1-C2-N3-C4 1°; C2-N3-C4-C5 -56°; O1-C2-N20-C21 2° | 0.000
2: O1-C2-N3-C4 2°; C2-N3-C4-C5 -57°; O1-C2-N20-C21 0° | 0.099
3: O1-C2-N3-C4 0°; C2-N3-C4-C5 -60°; O1-C2-N20-C21 1° | 0.112
4: O1-C2-N3-C4 -6°; C2-N3-C4-C5 -61°; O1-C2-N20-C21 -1° | 0.161
5: O1-C2-N3-C4 2°; C2-N3-C4-C5 -55°; O1-C2-N20-C21 1° | 0.164